Enthalpies of isomers of C11H16N4OS, calculated (gas phase, 298.15 K, ±1.1 kJ/mol)

isomer	enthalpy above the lowest of these (kJ/mol)
NC(=O)[C@H]1CCC[C@@H](SCc2ccnnc2)N1	0.0
NC(=O)[C@H]1CCC[C@H](SCc2ccnnc2)N1	7.0